Conformers of O=C(O)C/C(O)=C/OC(F)(F)F, calculated (isolated molecules, atoms numbered as in the SMILES, hydrogens last, machine-learned potential, ±0.004 eV)

conformer	shape	ΔE (eV)
1	O1-C2-O3-H13 0°; O1-C2-C4-C5 21°; C2-C4-C5-O6 69°; C4-C5-O6-H16 -177°; C5-C7-O8-C9 -133°	0.000
2	O1-C2-O3-H13 1°; O1-C2-C4-C5 -134°; C2-C4-C5-O6 60°; C4-C5-O6-H16 -179°; C5-C7-O8-C9 -130°	0.005
3	O1-C2-O3-H13 0°; O1-C2-C4-C5 -7°; C2-C4-C5-O6 -176°; C4-C5-O6-H16 -180°; C5-C7-O8-C9 173°	0.014
4	O1-C2-O3-H13 1°; O1-C2-C4-C5 38°; C2-C4-C5-O6 -51°; C4-C5-O6-H16 28°; C5-C7-O8-C9 139°; hydrogen bond O6-H···O1 1.91 Å	0.014
5	O1-C2-O3-H13 -1°; O1-C2-C4-C5 -33°; C2-C4-C5-O6 52°; C4-C5-O6-H16 -32°; C5-C7-O8-C9 158°; hydrogen bond O6-H···O1 1.92 Å	0.020